Computed tautomers (gas phase, 298.15 K, machine-learned potential, ±0.5 kcal/mol):

tautomer A: tautomer B | ΔH (A to B) (kcal/mol) | ΔG (A to B) (kcal/mol) | B at equilibrium (%)
OCC=C(O)CC1CO1: OCCC(O)=CC1CO1 | -2.9 | -2.5 | 99
OCC=C(O)CC1CO1: O=C(CCO)CC1CO1 | -9.9 | -10.2 | >99
OCC=C(O)Cc1ccc(Cl)cc1: OCCC(O)=Cc1ccc(Cl)cc1 | -0.9 | -1.1 | 87
OCC=C(O)Cc1ccc(Cl)cc1: O=C(CCO)Cc1ccc(Cl)cc1 | -9.6 | -9.8 | >99
OCC=C(O)Cc1ccncc1: OCCC(O)=Cc1ccncc1 | -3.0 | -2.7 | 99
OCC=C(O)Cc1ccncc1: O=C(C=C1C=CNC=C1)CCO | 0.5 | 0.7 | 23
OCC=C(O)Cc1ccncc1: O=C(CCO)Cc1ccncc1 | -9.4 | -9.5 | >99
OCC=C(O)Cc1ccncc1: OCC=C(O)C=C1C=CNC=C1 | 15.4 | 15.4 | <1
OCCC(O)=CC1CCC1: O=C(CCO)CC1CCC1 | -10.8 | -10.9 | >99
OCCC(O)=CC1CCC1: OCC=C(O)CC1CCC1 | -0.1 | 0.1 | 46
OCCC=C(O)CB(O)O: OCCCC(O)=CB(O)O | -3.6 | -4.5 | >99
OCCC=C(O)CB(O)O: O=C(CCCO)CB(O)O | -10.9 | -11.9 | >99
OCCC=C(O)CCCO: O=C(CCCO)CCCO | -8.1 | -9.1 | >99
OCCC=C(O)CS: OCCCC(O)C=S | 5.2 | 6.0 | <1
OCCC=C(O)CS: OCCCC(O)=CS | 1.3 | 2.0 | 3
OCCC=C(O)CS: O=C(CS)CCCO | -7.0 | -6.7 | >99
OCCCC(O)=CBr: OCCC=C(O)CBr | -1.0 | -0.8 | 79
OCCCC(O)=CBr: O=C(CBr)CCCO | -7.9 | -7.9 | >99
OCCCC(O)=Cc1ccccc1: O=C(CCCO)Cc1ccccc1 | -8.1 | -9.1 | >99
OCCCC(O)=Cc1ccccc1: OCCC=C(O)Cc1ccccc1 | 1.3 | 0.9 | 18
C#CCC=C=CCC=O: C#CCC=C=CC=CO | 2.5 | 3.2 | <1
C#CCCC=C=CCC(C)=O: C#CCC=CCC=CC(C)=O | -11.4 | -11.4 | >99
C#CCCC=C=CCC(C)=O: C#CCCC=CC=CC(=C)O | -6.3 | -5.9 | >99
C#CCCC=C=CCC(C)=O: C#CCCC=C=CCC(=C)O | 10.9 | 11.6 | <1
C#CCCC=C=CCC(C)=O: C#CCC=CCC=CC(=C)O | -0.4 | 0.0 | 52
C=C=CCC(N)=O: C=C=CC=C(N)O | 16.4 | 17.5 | <1
C=C=CCC(N)=O: C=C=CCC(=N)O | 10.3 | 11.1 | <1